**Conformers (computed, isolated molecules, atoms numbered as in the SMILES, hydrogens last, ±0.004 eV)**

**C[C@@H](C[C@](O)(Oc1ccccc1)C(=O)O)c1nonc1Cl**

| conformer | shape | relative energy (eV) |
| --- | --- | --- |
| 1 | C1-C2-C3-C4 -176°; C2-C3-C4-O5 -65°; C3-C4-O5-H28 149°; C3-C4-O6-C7 48°; C4-O6-C7-C8 56°; hydrogen bond O5-H···O14 2.09 Å | 0.000 |
| 2 | C1-C2-C3-C4 -163°; C2-C3-C4-O5 -60°; C3-C4-O5-H28 153°; C3-C4-O6-C7 48°; C4-O6-C7-C8 53°; hydrogen bond O5-H···O14 2.12 Å | 0.005 |
| 3 | C1-C2-C3-C4 -64°; C2-C3-C4-O5 -45°; C3-C4-O5-H28 153°; C3-C4-O6-C7 49°; C4-O6-C7-C8 59°; hydrogen bond O5-H···O14 2.10 Å | 0.021 |
| 4 | C1-C2-C3-C4 -157°; C2-C3-C4-O5 63°; C3-C4-O5-H28 -172°; C3-C4-O6-C7 -63°; C4-O6-C7-C8 168° | 0.048 |
| 5 | C1-C2-C3-C4 -61°; C2-C3-C4-O5 -47°; C3-C4-O5-H28 154°; C3-C4-O6-C7 50°; C4-O6-C7-C8 -134°; hydrogen bond O5-H···O14 2.11 Å | 0.063 |

**C=Cc1ocnc1NOC(=O)OC**

| conformer | shape | relative energy (eV) |
| --- | --- | --- |
| 1 | C1-C2-C3-O4 1°; N6-C7-N8-O9 -153°; C7-N8-O9-C10 82°; N8-O9-C10-O11 7°; O9-C10-O12-C13 -178° | 0.000 |
| 2 | C1-C2-C3-O4 -167°; N6-C7-N8-O9 97°; C7-N8-O9-C10 -121°; N8-O9-C10-O11 1°; O9-C10-O12-C13 180°; hydrogen bond N8-H···O11 2.00 Å | 0.045 |
| 3 | C1-C2-C3-O4 -170°; N6-C7-N8-O9 96°; C7-N8-O9-C10 -115°; N8-O9-C10-O11 0°; O9-C10-O12-C13 180°; hydrogen bond N8-H···O11 2.00 Å | 0.045 |

**C#CCC/C(C=C)=N/C**

| conformer | shape | relative energy (eV) |
| --- | --- | --- |
| 1 | C2-C3-C4-C5 -179°; C3-C4-C5-C6 179°; C4-C5-C6-C7 0° | 0.000 |
| 2 | C2-C3-C4-C5 -177°; C3-C4-C5-C6 78°; C4-C5-C6-C7 5° | 0.046 |
| 3 | C2-C3-C4-C5 -67°; C3-C4-C5-C6 107°; C4-C5-C6-C7 -11° | 0.070 |
| 4 | C2-C3-C4-C5 58°; C3-C4-C5-C6 67°; C4-C5-C6-C7 17° | 0.083 |

**C#C[C@@H](CN)CC(=O)O**

| conformer | shape | relative energy (eV) |
| --- | --- | --- |
| 1 | C2-C3-C4-N5 74°; C3-C4-N5-H14 -176°; C2-C3-C6-C7 -172°; C3-C6-C7-O8 -102°; C6-C7-O9-H18 -9°; hydrogen bond O9-H···N5 1.88 Å | 0.000 |
| 2 | C2-C3-C4-N5 173°; C3-C4-N5-H14 65°; C2-C3-C6-C7 157°; C3-C6-C7-O8 -28°; C6-C7-O9-H18 177° | 0.003 |
| 3 | C2-C3-C4-N5 58°; C3-C4-N5-H14 -53°; C2-C3-C6-C7 168°; C3-C6-C7-O8 -17°; C6-C7-O9-H18 177° | 0.026 |
| 4 | C2-C3-C4-N5 63°; C3-C4-N5-H14 -66°; C2-C3-C6-C7 69°; C3-C6-C7-O8 25°; C6-C7-O9-H18 -178° | 0.030 |
| 5 | C2-C3-C4-N5 58°; C3-C4-N5-H14 168°; C2-C3-C6-C7 -40°; C3-C6-C7-O8 130°; C6-C7-O9-H18 8°; hydrogen bond O9-H···N5 1.75 Å | 0.034 |

**C=CCc1cccc(/C=C/CC)c1**

| conformer | shape | relative energy (eV) |
| --- | --- | --- |
| 1 | C1-C2-C3-C4 0°; C2-C3-C4-C5 93°; C7-C8-C9-C10 -166°; C9-C10-C11-C12 119° | 0.000 |
| 2 | C1-C2-C3-C4 -1°; C2-C3-C4-C5 91°; C7-C8-C9-C10 -11°; C9-C10-C11-C12 -118° | 0.001 |
| 3 | C1-C2-C3-C4 -121°; C2-C3-C4-C5 60°; C7-C8-C9-C10 16°; C9-C10-C11-C12 120° | 0.008 |
| 4 | C1-C2-C3-C4 1°; C2-C3-C4-C5 88°; C7-C8-C9-C10 168°; C9-C10-C11-C12 1° | 0.008 |
| 5 | C1-C2-C3-C4 120°; C2-C3-C4-C5 100°; C7-C8-C9-C10 158°; C9-C10-C11-C12 -3° | 0.022 |

**C#CCC(=S)OCOC(C)=O**

| conformer | shape | relative energy (eV) |
| --- | --- | --- |
| 1 | C2-C3-C4-S5 119°; C3-C4-O6-C7 -179°; C4-O6-C7-O8 -180°; O6-C7-O8-C9 -80°; C7-O8-C9-C10 178° | 0.000 |
| 2 | C2-C3-C4-S5 -113°; C3-C4-O6-C7 -173°; C4-O6-C7-O8 78°; O6-C7-O8-C9 81°; C7-O8-C9-C10 -175° | 0.010 |
| 3 | C2-C3-C4-S5 115°; C3-C4-O6-C7 178°; C4-O6-C7-O8 80°; O6-C7-O8-C9 82°; C7-O8-C9-C10 -179° | 0.017 |
| 4 | C2-C3-C4-S5 -120°; C3-C4-O6-C7 -179°; C4-O6-C7-O8 -79°; O6-C7-O8-C9 163°; C7-O8-C9-C10 -173° | 0.047 |